## Geometry (computed, gas phase, Å, at the energy minimum)

### OCCC1(OC(F)(F)F)CCCC1, C8H13F3O2

Rotational constants (GHz): 0.890, 0.727, 0.488

26
OCCC1(OC(F)(F)F)CCCC1
O -0.12 3.75 -0.21
C -0.03 2.48 0.44
C -0.13 1.43 -0.65
C 0.07 0.01 -0.16
O -0.73 -0.24 1.05
C -2.03 -0.51 0.98
F -2.28 -1.78 0.62
F -2.70 0.26 0.11
F -2.56 -0.33 2.18
C -0.16 -1.05 -1.23
C 0.55 -2.32 -0.73
C 1.52 -1.85 0.37
C 1.49 -0.32 0.31
H -0.15 4.43 0.45
H 0.92 2.39 0.97
H -0.83 2.36 1.16
H 0.64 1.63 -1.40
H -1.09 1.53 -1.15
H 0.33 -0.67 -2.14
H -1.21 -1.19 -1.48
H -0.17 -3.03 -0.33
H 1.07 -2.82 -1.55
H 2.53 -2.23 0.23
H 1.18 -2.18 1.35
H 2.18 0.06 -0.45
H 1.72 0.16 1.26

### OCC[C@]1(OCc2scc3nnccc23)CCCCN1, C14H19N3O2S

Rotational constants (GHz): 0.504, 0.197, 0.163

39
OCC[C@]1(OCc2scc3nnccc23)CCCCN1
O 2.61 -1.84 1.65
C 2.52 -0.58 2.28
C 1.13 0.04 2.18
C 0.73 0.58 0.80
O 0.91 -0.54 -0.07
C 0.62 -0.32 -1.46
C 0.01 -1.55 -2.03
S 0.93 -2.83 -2.67
C -0.40 -3.81 -3.01
C -1.57 -3.17 -2.63
N -2.82 -3.72 -2.79
N -3.84 -3.04 -2.40
C -3.68 -1.79 -1.84
C -2.49 -1.16 -1.65
C -1.34 -1.88 -2.07
C 1.57 1.77 0.35
C 1.23 3.05 1.12
C -0.26 3.33 1.03
C -1.05 2.13 1.52
N -0.68 0.94 0.74
H 2.16 -1.75 0.81
H 2.75 -0.75 3.33
H 3.28 0.11 1.89
H 1.06 0.86 2.90
H 0.40 -0.72 2.47
H 1.55 -0.07 -1.98
H -0.08 0.50 -1.56
H -0.30 -4.78 -3.47
H -4.62 -1.32 -1.56
H -2.42 -0.18 -1.20
H 1.37 1.95 -0.70
H 2.62 1.52 0.44
H 1.81 3.88 0.72
H 1.52 2.94 2.17
H -0.53 3.53 -0.01
H -0.52 4.21 1.62
H -0.86 2.00 2.59
H -2.12 2.30 1.39
H -1.22 0.15 1.07

### OCC[C@]1(S)CCC[C@H](SC/C=C/c2cccc3ccccc23)C1, C21H26OS2

Rotational constants (GHz): 0.283, 0.156, 0.120

50
OCC[C@]1(S)CCC[C@H](SC/C=C/c2cccc3ccccc23)C1
O -3.20 0.24 -1.00
C -2.82 -1.00 -1.55
C -1.86 -0.90 -2.73
C -0.37 -0.66 -2.42
S -0.13 0.90 -1.47
C 0.40 -0.59 -3.75
C 1.91 -0.51 -3.58
C 2.42 -1.67 -2.73
C 1.71 -1.69 -1.38
S 2.38 -3.09 -0.44
C 1.54 -2.89 1.16
C 1.67 -1.51 1.71
C 0.61 -0.78 2.10
C 0.67 0.57 2.66
C 1.81 1.01 3.31
C 1.89 2.31 3.85
C 0.83 3.17 3.76
C -0.37 2.76 3.12
C -1.48 3.63 3.03
C -2.63 3.24 2.41
C -2.73 1.95 1.85
C -1.67 1.08 1.92
C -0.46 1.45 2.57
C 0.20 -1.78 -1.56
H -2.39 0.71 -0.76
H -3.74 -1.47 -1.89
H -2.40 -1.66 -0.77
H -1.91 -1.84 -3.28
H -2.22 -0.11 -3.39
H -0.69 1.71 -2.38
H 0.15 -1.50 -4.31
H 0.03 0.25 -4.34
H 2.17 0.44 -3.11
H 2.38 -0.53 -4.56
H 3.50 -1.58 -2.58
H 2.24 -2.61 -3.24
H 1.96 -0.78 -0.83
H 0.50 -3.19 1.09
H 2.05 -3.62 1.80
H 2.67 -1.10 1.76
H -0.37 -1.23 1.99
H 2.65 0.34 3.42
H 2.80 2.62 4.34
H 0.88 4.16 4.18
H -1.39 4.62 3.47
H -3.47 3.92 2.35
H -3.63 1.64 1.34
H -1.77 0.11 1.47
H -0.29 -1.79 -0.58
H -0.03 -2.74 -2.05

### OCC[C@]1(S)CCC[C@@H](SC/C=C/c2cccc3ccccc23)C1, C21H26OS2

Rotational constants (GHz): 0.347, 0.100, 0.093

50
OCC[C@]1(S)CCC[C@@H](SC/C=C/c2cccc3ccccc23)C1
O -4.13 0.85 4.97
C -3.51 0.15 3.90
C -2.12 0.74 3.75
C -1.23 0.09 2.68
S -0.72 -1.60 3.20
C 0.08 0.87 2.55
C -0.12 2.25 1.93
C -0.83 2.16 0.58
C -2.15 1.39 0.71
S -3.13 1.34 -0.82
C -2.39 -0.01 -1.79
C -0.99 0.26 -2.24
C 0.05 -0.52 -1.94
C 1.44 -0.22 -2.29
C 1.89 1.09 -2.31
C 3.22 1.41 -2.62
C 4.12 0.42 -2.90
C 3.72 -0.94 -2.89
C 4.64 -1.98 -3.18
C 4.24 -3.29 -3.19
C 2.90 -3.62 -2.90
C 1.99 -2.63 -2.61
C 2.37 -1.27 -2.59
C -1.90 0.01 1.30
H -5.02 0.51 5.07
H -4.08 0.28 2.98
H -3.45 -0.92 4.12
H -2.24 1.80 3.54
H -1.61 0.66 4.71
H -1.92 -2.19 3.07
H 0.76 0.29 1.91
H 0.56 0.95 3.53
H -0.69 2.89 2.61
H 0.85 2.73 1.80
H -1.02 3.15 0.18
H -0.19 1.63 -0.13
H -2.81 1.96 1.37
H -3.07 -0.08 -2.64
H -2.45 -0.95 -1.24
H -0.85 1.16 -2.83
H -0.13 -1.42 -1.37
H 1.20 1.89 -2.06
H 3.53 2.45 -2.63
H 5.15 0.65 -3.13
H 5.66 -1.71 -3.41
H 4.95 -4.07 -3.41
H 2.59 -4.65 -2.92
H 0.96 -2.90 -2.42
H -2.84 -0.55 1.36
H -1.23 -0.55 0.64

### OCC[C@]1(S)CCC[C@@H](SC/C=C\c2cccc3ccccc23)C1, C21H26OS2

Rotational constants (GHz): 0.268, 0.198, 0.160

50
OCC[C@]1(S)CCC[C@@H](SC/C=C\c2cccc3ccccc23)C1
O 1.24 -1.87 -0.25
C 1.55 -1.33 -1.53
C 0.55 -0.27 -1.99
C -0.81 -0.79 -2.48
S -0.57 -1.82 -3.98
C -1.74 0.38 -2.82
C -2.22 1.13 -1.59
C -2.87 0.19 -0.57
C -1.93 -0.95 -0.22
S -2.70 -2.10 0.97
C -1.48 -1.98 2.33
C -1.61 -0.67 3.03
C -0.68 0.30 3.08
C 0.69 0.22 2.55
C 1.56 -0.75 2.97
C 2.89 -0.82 2.48
C 3.33 0.10 1.56
C 2.46 1.12 1.09
C 2.89 2.07 0.13
C 2.04 3.04 -0.32
C 0.73 3.12 0.17
C 0.28 2.21 1.10
C 1.14 1.19 1.59
C -1.50 -1.71 -1.47
H 1.72 -1.38 0.41
H 1.56 -2.16 -2.24
H 2.55 -0.89 -1.51
H 0.41 0.44 -1.17
H 1.01 0.30 -2.81
H -0.09 -0.85 -4.76
H -1.23 1.06 -3.51
H -2.61 -0.03 -3.35
H -2.93 1.90 -1.89
H -1.38 1.65 -1.11
H -3.79 -0.22 -0.99
H -3.15 0.73 0.34
H -1.05 -0.56 0.29
H -1.73 -2.81 3.00
H -0.49 -2.15 1.92
H -2.57 -0.48 3.48
H -0.96 1.23 3.57
H 1.23 -1.47 3.70
H 3.55 -1.60 2.83
H 4.34 0.05 1.18
H 3.91 2.00 -0.25
H 2.38 3.76 -1.06
H 0.06 3.89 -0.19
H -0.74 2.26 1.46
H -2.39 -2.14 -1.94
H -0.85 -2.54 -1.19

### OCC[C@@]1(Sc2ccnnn2)CC[C@H](/C=N\OB(O)O)CC1, C12H19BN4O4S

Rotational constants (GHz): 0.531, 0.107, 0.096

41
OCC[C@@]1(Sc2ccnnn2)CC[C@H](/C=N\OB(O)O)CC1
O -4.55 -1.55 0.53
C -3.52 -0.63 0.19
C -2.18 -1.35 0.03
C -0.94 -0.46 -0.13
S -1.21 0.92 -1.32
C -1.69 0.22 -2.84
C -1.99 1.09 -3.89
C -2.36 0.50 -5.06
N -2.44 -0.84 -5.20
N -2.14 -1.60 -4.18
N -1.77 -1.10 -3.01
C -0.63 0.27 1.19
C 0.70 1.01 1.19
C 1.85 0.07 0.81
C 3.15 0.81 0.80
N 3.85 1.15 1.81
O 3.26 0.72 3.01
B 4.02 1.09 4.11
O 5.19 1.76 4.02
O 3.50 0.71 5.31
C 1.58 -0.59 -0.54
C 0.25 -1.33 -0.53
H -4.65 -2.17 -0.19
H -3.77 -0.09 -0.72
H -3.49 0.09 1.00
H -2.02 -1.95 0.93
H -2.25 -2.03 -0.82
H -1.93 2.17 -3.78
H -2.62 1.06 -5.95
H -1.44 0.95 1.45
H -0.60 -0.50 1.96
H 0.88 1.43 2.18
H 0.68 1.84 0.48
H 1.92 -0.70 1.59
H 3.57 1.14 -0.15
H 5.39 1.93 3.09
H 4.06 0.98 6.04
H 1.58 0.18 -1.32
H 2.38 -1.29 -0.78
H 0.06 -1.79 -1.50
H 0.30 -2.14 0.20